**Tautomeric equilibria, computed (gas phase, 298.15 K, ±0.013 to 0.04 eV)**

tautomer A: tautomer B; ΔH (A to B) (eV); ΔG (A to B) (eV)
- Nc1cnoc1[N+](=O)[O-]: N=C1C=NOC1[N+](=O)[O-]; 0.550; 0.530
- Nc1cnoc1[N+](=O)[O-]: N=C1C=NOC1=[N+]([O-])O; 0.813; 0.836
- Nc1cnon1: N=c1cno[nH]1; 0.996; 0.996
- Nc1cnsc1NC(=O)C#Cc1nccc(C(N)C=NO)n1: Nc1cnsc1N=C(O)C#Cc1nccc(C(N)CN=O)n1; 1.093; 1.114
- Nc1cnsc1NC(=O)C#Cc1nccc(C(N)C=NO)n1: NC1C=NSC1=NC(=O)C#Cc1nccc(C(N)CN=O)n1; 1.592; 1.583
- Nc1cnsc1NC(=O)C#Cc1nccc(C(N)C=NO)n1: Nc1cnsc1NC(=O)C#Cc1nccc(C(N)CN=O)n1; 0.631; 0.614
- Nc1cnsc1NC(=O)C#Cc1nccc(C(N)C=NO)n1: NC1C=NSC1=NC(=O)C#Cc1nccc(C(N)C=NO)n1; 0.931; 0.944
- Nc1cnsn1: N=c1cns[nH]1; 1.002; 0.984
- Nc1coc(CCO)n1: N=C1COC(=CCO)N1; 0.630; 0.615
- Nc1coc(CCO)n1: NC1=NC(=CCO)OC1; 0.463; 0.437
- Nc1coc(CCO)n1: N=C1COC(CCO)=N1; 0.087; 0.093
- Nc1coc(CCO)n1: NC1=COC(=CCO)N1; 1.221; 1.185
- Nc1n[nH]c(CC(O)CO)n1: Nc1nnc(CC(O)CO)[nH]1; 0.311; 0.307
- Nc1n[nH]c(CC(O)CO)n1: NC1=NNC(=CC(O)CO)N1; 1.197; 1.199
- Nc1n[nH]c(CC(O)CO)n1: N=c1nc(CC(O)CO)[nH][nH]1; 0.988; 1.009
- Nc1n[nH]c(CC(O)CO)n1: NC1=NC(=CC(O)CO)NN1; 1.366; 1.368
- Nc1n[nH]nc1N: Nc1nn[nH]c1N; 0.280; 0.268
- Nc1n[nH]nc1N: N=c1[nH][nH][nH]c1=N; 1.559; 1.560
- Nc1n[nH]nc1N: N=c1[nH][nH]nc1N; 0.840; 0.862
- Nc1ncc(C#CC2(OC(F)(F)F)OCSC(CCO)C2O)s1: N=c1[nH]cc(C#CC2(OC(F)(F)F)OCSC(CCO)C2O)s1; 0.493; 0.485